Calculated bond dissociation enthalpies (gas phase, 298.15 K, ±2 kJ/mol)

**O=Cc1cnc(F)nn1**

{"bond": "C-C", "radicals_formed": "[CH]=O + Fc1nc[c]nn1", "bond_dissociation_enthalpy_kj_per_mol": 399}
{"bond": "C-F", "radicals_formed": "O=Cc1cn[c]nn1 + [F]", "bond_dissociation_enthalpy_kj_per_mol": 539}
{"bond": "C-H", "radicals_formed": "O=[C]c1cnc(F)nn1 + [H]", "bond_dissociation_enthalpy_kj_per_mol": 393}
{"bond": "C-H", "radicals_formed": "O=Cc1[c]nc(F)nn1 + [H]", "bond_dissociation_enthalpy_kj_per_mol": 455}

**c1cc2c(cn1)NCCCC2**

{"bond": "C-H", "radicals_formed": "[c]1cc2c(cn1)NCCCC2 + [H]", "bond_dissociation_enthalpy_kj_per_mol": 452}
{"bond": "C-H", "radicals_formed": "[c]1cncc2c1CCCCN2 + [H]", "bond_dissociation_enthalpy_kj_per_mol": 471}
{"bond": "C-H", "radicals_formed": "[c]1nccc2c1NCCCC2 + [H]", "bond_dissociation_enthalpy_kj_per_mol": 445}
{"bond": "N-H", "radicals_formed": "c1cc2c(cn1)[N]CCCC2 + [H]", "bond_dissociation_enthalpy_kj_per_mol": 382}
{"bond": "C-H", "radicals_formed": "[CH]1CCCc2ccncc2N1 + [H]", "bond_dissociation_enthalpy_kj_per_mol": 390}
{"bond": "C-H", "radicals_formed": "[CH]1CCc2ccncc2NC1 + [H]", "bond_dissociation_enthalpy_kj_per_mol": 420}
{"bond": "C-H", "radicals_formed": "[CH]1CCNc2cnccc2C1 + [H]", "bond_dissociation_enthalpy_kj_per_mol": 414}
{"bond": "C-H", "radicals_formed": "[CH]1CCCNc2cnccc21 + [H]", "bond_dissociation_enthalpy_kj_per_mol": 373}

**CCOC(=O)CNC(C)=O**

{"bond": "C-C", "radicals_formed": "[CH3] + [CH2]OC(=O)CNC(C)=O", "bond_dissociation_enthalpy_kj_per_mol": 381}
{"bond": "C-O", "radicals_formed": "[CH2]C + CC(=O)NCC([O])=O", "bond_dissociation_enthalpy_kj_per_mol": 385}
{"bond": "C-O", "radicals_formed": "CC[O] + CC(=O)NC[C]=O", "bond_dissociation_enthalpy_kj_per_mol": 427}
{"bond": "C-C", "radicals_formed": "CCO[C]=O + [CH2]NC(C)=O", "bond_dissociation_enthalpy_kj_per_mol": 365}
{"bond": "C-N", "radicals_formed": "[CH2]C(=O)OCC + CC([NH])=O", "bond_dissociation_enthalpy_kj_per_mol": 386}
{"bond": "C-N", "radicals_formed": "CCOC(=O)C[NH] + C[C]=O", "bond_dissociation_enthalpy_kj_per_mol": 405}
{"bond": "C-C", "radicals_formed": "CCOC(=O)CN[C]=O + [CH3]", "bond_dissociation_enthalpy_kj_per_mol": 373}
{"bond": "C-H", "radicals_formed": "[CH2]COC(=O)CNC(C)=O + [H]", "bond_dissociation_enthalpy_kj_per_mol": 431}
{"bond": "C-H", "radicals_formed": "C[CH]OC(=O)CNC(C)=O + [H]", "bond_dissociation_enthalpy_kj_per_mol": 411}
{"bond": "C-H", "radicals_formed": "CCOC(=O)[CH]NC(C)=O + [H]", "bond_dissociation_enthalpy_kj_per_mol": 353}
{"bond": "N-H", "radicals_formed": "CCOC(=O)C[N]C(C)=O + [H]", "bond_dissociation_enthalpy_kj_per_mol": 458}
{"bond": "C-H", "radicals_formed": "[CH2]C(=O)NCC(=O)OCC + [H]", "bond_dissociation_enthalpy_kj_per_mol": 412}